Calculated heats of reaction (gas phase, 298.15 K, machine-learned potential, ±3 kJ/mol)

reaction: type, ΔH (kJ/mol), Gibbs energy of reaction (kJ/mol)
FC(F)(F)OC1C=COC1 + hydrogen bromide (Br) -> FC(F)(F)OC1COC(Br)C1: addition of hydrogen bromide to the C=C bond, -65, -19
FC(F)(F)OC1C=COC1 + chlorine (ClCl) -> FC(F)(F)OC1(Cl)C=COC1 + hydrogen chloride (Cl): chlorination of a saturated carbon, -108, -104
FC(F)(F)OC1C=COC1 + water (O) -> OC1CC(OC(F)(F)F)CO1: addition of water to the C=C bond, -60, -12
FC(F)(F)OC1C=COC1 + hydrogen chloride (Cl) -> FC(F)(F)OC1COC(Cl)C1: addition of hydrogen chloride to the C=C bond, -59, -13